Conformers, calculated (gas phase, atoms numbered as in the SMILES, hydrogens last, ±0.4 kJ/mol)

**OCCc1nnn[nH]1**

| conformer | shape | energy above the lowest (kJ/mol) |
| --- | --- | --- |
| 1 | H9-O1-C2-C3 179°; O1-C2-C3-C4 63°; C2-C3-C4-N5 134°; hydrogen bond N8-H···O1 2.25 Å | 0.00 |
| 2 | H9-O1-C2-C3 -67°; O1-C2-C3-C4 64°; C2-C3-C4-N5 -14°; hydrogen bond O1-H···N5 2.14 Å | 2.36 |
| 3 | H9-O1-C2-C3 78°; O1-C2-C3-C4 61°; C2-C3-C4-N5 143°; hydrogen bond N8-H···O1 2.22 Å | 2.68 |
| 4 | H9-O1-C2-C3 180°; O1-C2-C3-C4 -180°; C2-C3-C4-N5 1° | 14.19 |
| 5 | H9-O1-C2-C3 76°; O1-C2-C3-C4 177°; C2-C3-C4-N5 74° | 16.62 |

**OCCc1nnncc1OC(F)(F)F**

| conformer | shape | energy above the lowest (kJ/mol) |
| --- | --- | --- |
| 1 | H15-O1-C2-C3 -71°; O1-C2-C3-C4 66°; C2-C3-C4-N5 -6°; C8-C9-O10-C11 -2°; C9-O10-C11-F12 -60°; hydrogen bond O1-H···N5 2.19 Å | 0.00 |
| 2 | H15-O1-C2-C3 -173°; O1-C2-C3-C4 62°; C2-C3-C4-N5 81°; C8-C9-O10-C11 -18°; C9-O10-C11-F12 69° | 6.87 |
| 3 | H15-O1-C2-C3 179°; O1-C2-C3-C4 180°; C2-C3-C4-N5 0°; C8-C9-O10-C11 -1°; C9-O10-C11-F12 -180° | 10.68 |
| 4 | H15-O1-C2-C3 70°; O1-C2-C3-C4 179°; C2-C3-C4-N5 92°; C8-C9-O10-C11 1°; C9-O10-C11-F12 -61° | 11.64 |

**OCCc1nnnn1CCC[C@@H]1CSC[C@@H]2CC[C@@H]12**

| conformer | shape | energy above the lowest (kJ/mol) |
| --- | --- | --- |
| 1 | H20-O1-C2-C3 66°; O1-C2-C3-C4 -63°; C2-C3-C4-N5 11°; N7-N8-C9-C10 -88°; N8-C9-C10-C11 179°; C11 on C12 equatorial; C17 on C16 equatorial; C18 on C19 equatorial; hydrogen bond O1-H···N5 2.12 Å | 0.00 |
| 2 | H20-O1-C2-C3 -171°; O1-C2-C3-C4 66°; C2-C3-C4-N5 92°; N7-N8-C9-C10 58°; N8-C9-C10-C11 59°; C11 on C12 equatorial; C17 on C16 equatorial; C18 on C19 equatorial | 2.19 |
| 3 | H20-O1-C2-C3 -174°; O1-C2-C3-C4 67°; C2-C3-C4-N5 93°; N7-N8-C9-C10 -64°; N8-C9-C10-C11 179°; C11 on C12 equatorial; C17 on C16 equatorial; C18 on C19 equatorial | 3.69 |
| 4 | H20-O1-C2-C3 66°; O1-C2-C3-C4 -64°; C2-C3-C4-N5 13°; N7-N8-C9-C10 98°; N8-C9-C10-C11 -57°; C11 on C12 equatorial; C17 on C16 equatorial; C18 on C19 equatorial; hydrogen bond O1-H···N5 2.12 Å | 5.11 |